Calculated positions (Å) and forces (eV/Å, ±0.009), distorted molecules. Atoms in the order of the SMILES, hydrogens last

## NCCC(=O)/C=C(\O)CN

Energy above the relaxed shape: 9.72 eV

Positions:
N1 3.49 -1.16 0.05
C2 2.24 -1.89 -0.67
C3 1.39 -0.91 -1.30
C4 0.24 -0.52 0.00
O5 0.68 -0.66 1.03
C6 -0.60 0.67 -0.26
C7 -1.27 0.99 0.63
O8 -1.44 0.72 1.79
C9 -2.21 1.96 0.34
N10 -3.71 1.55 0.77
H11 4.27 -1.90 0.23
H12 2.95 -0.81 0.85
H13 3.02 -2.20 -1.63
H14 1.99 -2.66 -0.26
H15 1.79 0.03 -1.64
H16 0.54 -1.55 -1.97
H17 -0.73 0.91 -1.41
H18 -0.58 -0.06 1.91
H19 -2.47 2.32 -0.77
H20 -2.00 2.97 0.79
H21 -4.15 0.62 0.25
H22 -3.82 1.31 1.62

Forces:
N1 -1.56 -1.85 -0.46
C2 10.91 8.17 -8.07
C3 -7.14 -2.71 1.31
C4 1.79 4.74 -11.05
O5 2.27 -3.14 9.92
C6 9.69 -8.07 -14.92
C7 -9.13 7.42 3.69
O8 4.24 -6.75 9.22
C9 -8.08 5.94 -2.87
N10 0.88 -0.02 -9.64
H11 -2.34 1.89 0.27
H12 1.43 -0.26 0.76
H13 -2.44 -0.14 2.11
H14 -3.64 -8.35 4.75
H15 0.07 0.00 -0.38
H16 2.71 2.14 0.85
H17 0.11 -0.20 2.79
H18 -2.63 2.45 0.39
H19 1.28 -1.40 2.01
H20 -0.30 -1.29 0.23
H21 2.12 3.17 1.11
H22 -0.23 -1.73 7.99

## COc1cccc(-c2ccc(C#N)cc2)c1

Energy above the relaxed shape: 2.34 eV

Positions:
C1 -3.73 1.15 -1.06
O2 -2.96 2.33 -0.94
C3 -1.56 2.03 -0.62
C4 -0.81 3.23 -0.52
C5 0.48 3.14 -0.13
C6 1.05 1.93 0.07
C7 0.22 0.71 0.05
C8 0.89 -0.57 0.26
C9 0.48 -1.66 -0.42
C10 1.07 -2.93 -0.21
C11 2.03 -3.15 0.76
C12 2.56 -4.34 1.05
N13 3.01 -5.40 1.23
C14 2.32 -1.97 1.57
C15 1.85 -0.76 1.39
C16 -1.00 0.78 -0.30
H17 -3.80 0.64 -0.10
H18 -3.36 0.50 -1.89
H19 -4.64 1.52 -1.39
H20 -1.25 4.18 -0.67
H21 1.06 4.10 -0.07
H22 2.11 1.85 0.40
H23 -0.13 -1.51 -1.32
H24 0.83 -3.81 -0.96
H25 3.06 -2.07 2.41
H26 2.02 0.18 1.94
H27 -1.57 0.01 -0.46

Forces:
C1 1.59 -0.24 -0.33
O2 3.20 -1.45 0.59
C3 -1.97 2.82 -0.15
C4 -1.86 -1.60 -0.10
C5 1.96 1.93 -0.20
C6 0.93 -2.60 1.63
C7 8.34 1.72 1.17
C8 0.95 -0.21 2.93
C9 0.35 -1.10 -1.77
C10 -0.60 -2.02 -2.22
C11 -1.94 5.31 0.36
C12 1.41 -3.17 0.31
N13 0.10 -0.12 0.18
C14 3.20 -3.57 2.16
C15 -3.49 3.90 -3.26
C16 -4.65 5.14 -1.91
H17 -0.12 -0.24 -0.17
H18 0.02 0.07 0.70
H19 -2.21 0.37 -0.33
H20 -0.67 0.51 -0.28
H21 -0.42 -1.21 0.05
H22 -1.14 0.02 -0.54
H23 0.03 -0.35 0.66
H24 0.31 1.88 1.68
H25 -0.84 -0.28 -0.93
H26 0.44 -1.09 0.16
H27 -2.94 -4.41 -0.40

## C=CO[C@H](/C=C\C)c1ccc(C(F)(F)F)cc1

Energy above the relaxed shape: 7.07 eV

Positions:
C1 -0.81 3.03 -0.85
C2 -1.27 2.18 -1.85
O3 -0.90 0.95 -2.18
C4 0.24 0.40 -1.28
C5 0.75 -0.77 -2.14
C6 1.99 -1.14 -2.41
C7 3.31 -0.16 -2.17
C8 -0.35 -0.01 0.06
C9 0.53 0.04 1.17
C10 0.30 -0.54 2.28
C11 -1.15 -0.91 2.38
C12 -1.61 -1.57 3.79
F13 -0.88 -0.72 5.05
F14 -1.26 -2.77 3.86
F15 -2.75 -1.27 4.06
C16 -1.84 -0.86 1.46
C17 -1.58 -0.39 0.19
H18 -1.25 3.95 -0.79
H19 0.00 2.74 -0.17
H20 -1.99 2.48 -2.53
H21 1.01 1.16 -1.18
H22 -0.13 -1.60 -2.48
H23 2.26 -2.02 -3.03
H24 2.93 0.83 -1.58
H25 3.79 -0.09 -3.02
H26 3.87 -0.84 -1.34
H27 1.66 0.32 1.01
H28 1.00 -0.53 3.16
H29 -3.00 -1.23 1.55
H30 -2.25 -0.33 -0.66

Forces:
C1 0.63 -4.08 -1.86
C2 1.36 2.09 2.51
O3 2.44 -1.31 1.67
C4 -1.78 -0.63 -2.34
C5 -2.86 -2.66 0.10
C6 2.61 2.43 -0.62
C7 -4.94 -2.53 7.68
C8 3.95 2.03 -2.04
C9 5.35 1.63 -4.67
C10 -3.10 -1.48 5.69
C11 13.53 -2.19 17.67
C12 6.83 5.69 -1.79
F13 -0.82 -2.25 -3.01
F14 0.24 -2.56 1.06
F15 -6.12 -0.03 1.35
C16 -17.16 -0.95 -12.69
C17 -1.13 -0.25 -1.08
H18 -0.87 2.09 0.21
H19 -0.60 0.27 -0.25
H20 -1.28 0.75 -0.81
H21 -0.05 0.23 0.00
H22 2.24 2.53 1.12
H23 -0.54 0.47 0.56
H24 1.29 -2.17 -1.88
H25 2.43 0.82 -3.73
H26 -0.58 1.87 -1.96
H27 -2.34 -0.08 -0.15
H28 -1.05 -0.27 -1.11
H29 2.67 0.84 0.12
H30 -0.36 -0.31 0.26

## C#Cc1ncccc1C

Energy above the relaxed shape: 0.77 eV

Positions:
C1 -0.24 1.03 -3.06
C2 -0.28 0.37 -2.02
C3 -0.26 -0.33 -0.82
N4 -0.80 -1.55 -0.73
C5 -0.71 -2.25 0.40
C6 -0.33 -1.62 1.61
C7 0.20 -0.35 1.63
C8 0.28 0.36 0.36
C9 0.71 1.77 0.36
H10 -0.24 1.57 -4.09
H11 -1.21 -3.23 0.44
H12 -0.42 -2.21 2.49
H13 0.61 0.06 2.58
H14 -0.04 2.42 -0.01
H15 1.11 2.09 1.38
H16 1.61 1.83 -0.27

Forces:
C1 -0.09 0.00 -0.61
C2 -0.01 1.89 -3.56
C3 0.53 0.25 3.97
N4 0.62 -0.89 -0.59
C5 -1.14 1.48 0.61
C6 0.28 -1.06 -0.98
C7 0.40 0.65 -1.71
C8 -1.27 -1.82 1.43
C9 2.85 -0.27 0.60
H10 0.00 -1.28 2.62
H11 0.55 0.55 -0.19
H12 0.05 -0.26 0.77
H13 -0.54 0.03 -1.01
H14 -0.63 0.75 -0.26
H15 -0.99 -0.35 -1.06
H16 -0.61 0.34 -0.03

## C=COC(=O)CC#CC

Energy above the relaxed shape: 8.84 eV

Positions:
C1 1.57 3.69 1.72
C2 1.32 2.57 0.86
O3 0.49 1.75 1.02
C4 0.31 0.74 0.16
O5 0.69 0.75 -0.78
C6 -0.61 -0.43 0.79
C7 -0.85 -1.58 -0.26
C8 -1.05 -2.30 -1.01
C9 -1.29 -3.49 -2.14
H10 1.27 3.54 2.74
H11 2.07 4.34 1.65
H12 1.77 2.57 -0.19
H13 -0.09 -0.91 1.58
H14 -1.41 -0.06 1.18
H15 -0.61 -3.41 -2.94
H16 -1.29 -4.36 -1.56
H17 -2.18 -3.41 -2.54

Forces:
C1 -12.66 -19.15 0.99
C2 9.24 12.37 -2.15
O3 -8.23 -6.79 5.76
C4 -11.88 -3.39 24.35
O5 11.09 -0.26 -27.45
C6 4.96 -2.98 -4.38
C7 4.42 18.68 18.19
C8 -4.78 -18.57 -19.31
C9 3.50 3.51 4.28
H10 -0.83 -0.03 0.32
H11 12.58 15.30 -3.10
H12 -0.21 0.24 1.31
H13 0.74 -0.07 0.78
H14 -4.95 2.10 1.87
H15 1.11 -0.17 -0.19
H16 0.54 -1.56 0.45
H17 -4.65 0.77 -1.70

## CC(=O)/C(CCc1ccccc1)=N\O

Energy above the relaxed shape: 1.85 eV

Positions:
C1 2.31 -0.41 0.57
C2 1.13 -0.67 1.30
O3 1.11 -0.04 2.34
C4 -0.01 -1.63 1.06
C5 -1.40 -1.16 1.36
C6 -2.05 -0.47 0.15
C7 -1.21 0.63 -0.44
C8 -0.67 0.51 -1.72
C9 0.14 1.51 -2.25
C10 0.43 2.64 -1.50
C11 -0.09 2.77 -0.21
C12 -0.91 1.77 0.31
N13 0.11 -2.84 0.67
O14 1.45 -3.19 0.43
H15 3.05 -1.13 0.55
H16 2.52 0.54 0.28
H17 1.87 -0.79 -0.72
H18 -2.01 -2.01 1.67
H19 -1.34 -0.46 2.20
H20 -2.24 -1.23 -0.62
H21 -3.02 -0.08 0.45
H22 -0.89 -0.37 -2.31
H23 0.55 1.40 -3.24
H24 1.07 3.41 -1.90
H25 0.13 3.64 0.38
H26 -1.31 1.87 1.31
H27 1.38 -4.12 0.19

Forces:
C1 -2.11 -3.32 -7.59
C2 -0.40 0.17 2.41
O3 -1.45 0.43 1.40
C4 0.24 0.12 -0.41
C5 0.05 0.05 0.05
C6 -0.02 0.03 0.00
C7 0.01 0.01 -0.02
C8 0.00 0.02 0.02
C9 -0.01 -0.01 0.00
C10 0.00 -0.01 0.03
C11 0.00 0.00 -0.02
C12 0.02 0.00 -0.03
N13 0.11 -0.06 0.04
O14 -0.07 0.05 0.00
H15 1.64 -1.11 0.71
H16 0.78 2.70 0.41
H17 1.16 0.94 3.00
H18 0.02 0.00 0.00
H19 -0.01 0.00 -0.01
H20 0.00 -0.01 -0.01
H21 0.02 -0.01 -0.01
H22 0.00 0.00 0.00
H23 0.00 0.00 0.00
H24 0.00 0.00 0.00
H25 0.00 -0.01 0.00
H26 -0.01 0.00 0.02
H27 0.01 0.03 0.00